Calculated bond strengths of O=CC1CN=NN1 (isolated molecules, 298.15 K, ±0.4 kcal/mol)

{"bond": "N-H", "radicals_formed": "O=CC1CN=N[N]1 + hydrogen atom ([H])", "bond_dissociation_enthalpy_kcal_per_mol": 94.2}
{"bond": "C-H", "radicals_formed": "O=[C]C1CN=NN1 + hydrogen atom ([H])", "bond_dissociation_enthalpy_kcal_per_mol": 89.6}
{"bond": "C-H", "radicals_formed": "O=CC1[CH]N=NN1 + hydrogen atom ([H])", "bond_dissociation_enthalpy_kcal_per_mol": 84.1}
{"bond": "C-H", "radicals_formed": "O=C[C]1CN=NN1 + hydrogen atom ([H])", "bond_dissociation_enthalpy_kcal_per_mol": 77.1}
{"bond": "C-C", "radicals_formed": "formyl radical ([CH]=O) + [CH]1CN=NN1", "bond_dissociation_enthalpy_kcal_per_mol": 73.8}